Calculated positions (Å) and forces (eV/Å, ±0.009), distorted molecules. Atoms in the order of the SMILES, hydrogens last

N[C@@H]1C=C[C@@H](Oc2ccccc2)C=C1

Energy above the relaxed shape: 5.803 eV

27
positions, forces
N 1.897 -2.689 -2.915 6.383 -11.572 -0.261
C 1.696 -1.458 -2.740 -4.527 10.824 4.812
C 2.517 -0.815 -1.613 -0.613 -0.895 -2.828
C 2.132 -0.450 -0.439 -0.194 1.914 1.932
C 0.733 -0.357 -0.007 -1.276 -2.919 -1.305
O 0.450 0.952 0.206 -3.293 2.175 3.665
C -0.720 1.100 1.110 1.130 3.942 0.715
C -0.960 2.459 1.511 4.390 0.607 -4.557
C -1.883 2.943 2.272 -7.471 -0.056 5.727
C -2.881 1.934 2.904 6.821 -1.852 -5.501
C -2.621 0.536 2.535 2.820 10.461 -1.555
C -1.539 0.238 1.795 2.751 -3.361 -4.215
C -0.292 -0.794 -1.114 1.521 0.911 5.907
C 0.147 -1.238 -2.196 1.677 -3.260 -8.318
H 2.993 -2.737 -3.269 -3.317 -0.472 0.734
H 2.029 -3.263 -1.939 -0.779 1.855 -2.890
H 1.812 -0.851 -3.656 -0.138 -0.265 0.295
H 3.491 -0.663 -1.894 2.564 0.222 -0.419
H 2.809 0.111 0.221 -0.060 -0.587 -0.173
H 0.654 -0.986 0.913 -0.369 0.447 -0.429
H -0.416 3.294 1.023 0.425 -1.005 0.079
H -2.109 4.044 2.579 0.986 -2.072 -1.043
H -3.619 2.139 3.519 -3.351 1.307 2.783
H -3.122 -0.037 3.047 -5.059 -6.642 4.401
H -1.353 -0.743 1.348 -0.575 -0.577 1.191
H -1.283 -0.832 -0.773 -1.344 0.176 -0.063
H -0.563 -1.640 -3.010 0.898 0.693 1.315

CC(=O)N[C@H]1C(=O)NC(=O)[C@@H]1c1ccc(Cl)cc1

Energy above the relaxed shape: 1.853 eV

29
positions, forces
C 3.243 2.117 1.648 -3.533 -0.447 -2.102
C 2.089 1.092 1.628 -1.186 -0.331 -0.028
O 1.351 0.839 2.598 1.483 0.387 -1.903
N 1.881 0.448 0.378 -2.115 0.731 4.120
C 0.993 -0.672 0.351 -1.062 0.357 3.998
C 1.297 -1.708 1.498 0.280 -2.130 0.454
O 2.399 -2.125 1.850 -2.119 1.097 -0.556
N 0.018 -2.272 1.945 2.951 3.437 -3.146
C -1.058 -1.560 1.362 0.204 -2.830 3.695
O -2.180 -1.858 1.679 -0.812 0.342 -0.844
C -0.563 -0.431 0.622 1.555 2.389 -1.988
C -1.295 -0.191 -0.679 -0.694 1.693 -0.144
C -1.930 -1.153 -1.464 1.451 0.810 2.014
C -2.568 -0.855 -2.655 0.007 -5.492 0.835
C -2.602 0.367 -3.047 0.420 7.239 -1.197
Cl -3.318 0.749 -4.598 0.020 0.019 0.169
C -2.031 1.519 -2.288 -0.478 -3.918 -0.492
C -1.382 1.159 -1.095 -0.186 2.170 -1.072
H 4.038 1.545 1.914 2.721 -1.081 0.880
H 3.328 2.527 0.633 0.308 -0.037 0.397
H 2.958 2.863 2.332 0.083 0.872 0.927
H 2.552 0.534 -0.294 1.861 0.184 -1.923
H 1.135 -1.118 -0.549 0.192 -1.679 -2.616
H 0.028 -2.999 2.598 -0.510 -1.016 0.959
H -0.593 0.476 1.296 -0.270 -1.012 -0.715
H -1.836 -2.100 -1.012 -0.434 -1.426 -0.297
H -2.953 -1.698 -3.261 0.085 0.811 0.412
H -2.096 2.482 -2.755 0.048 0.357 0.284
H -0.952 2.054 -0.559 -0.269 -1.498 -0.120

N#Cc1ccc([C@H](Br)CCCCO)cc1

Energy above the relaxed shape: 0.597 eV

29
positions, forces
N -1.942 1.018 -5.877 1.939 0.162 3.850
C -1.407 1.068 -4.801 -2.032 -0.120 -4.169
C -0.800 1.145 -3.512 -0.264 -0.517 -0.718
C -1.374 1.950 -2.548 0.698 -0.184 1.166
C -0.808 1.993 -1.284 1.211 -0.030 0.553
C 0.393 1.229 -0.991 -3.403 1.952 1.287
C 0.920 1.241 0.421 0.994 -0.500 -1.452
Br 2.724 2.056 0.304 -0.076 -0.123 0.225
C 0.986 -0.105 1.101 0.966 -0.255 -1.382
C -0.376 -0.694 1.309 -0.842 -0.056 -1.146
C -0.342 -2.072 1.919 0.589 -0.763 -0.290
C 0.272 -2.164 3.277 0.605 1.769 0.812
O -0.407 -1.155 4.103 0.466 -1.058 0.076
C 0.839 0.420 -1.967 3.180 -1.967 -0.086
C 0.297 0.351 -3.224 0.331 -0.383 -1.247
H -2.249 2.501 -2.747 -0.777 0.566 -0.325
H -1.244 2.683 -0.544 0.318 -0.561 -0.242
H 0.372 1.916 1.004 -0.759 1.035 0.777
H 1.502 0.023 2.016 0.400 0.181 1.083
H 1.657 -0.762 0.494 -0.654 0.234 0.331
H -0.898 -0.787 0.316 0.445 0.142 0.827
H -0.997 -0.024 1.914 0.168 -0.126 0.012
H -1.343 -2.397 2.028 -1.172 -0.517 -0.080
H 0.178 -2.801 1.261 -0.267 0.460 0.218
H 1.328 -1.852 3.224 -0.148 -0.374 0.071
H 0.216 -3.161 3.713 -0.196 0.027 -0.019
H -0.085 -1.258 5.010 -0.168 0.072 -0.483
H 1.780 -0.154 -1.736 -1.118 0.438 -0.427
H 0.746 -0.282 -4.018 -0.434 0.502 0.777

C#C/C=C\[C@H]1C[C@@H]1C#CC

Energy above the relaxed shape: 8.289 eV

20
positions, forces
C -0.298 -2.653 2.775 -8.999 4.232 -9.936
C -1.121 -2.473 1.625 3.897 0.056 7.238
C -2.219 -1.798 0.869 0.439 -3.456 1.124
C -2.075 -0.734 0.051 -4.627 -0.006 1.623
C -1.083 0.357 0.080 -3.819 1.134 -2.242
C -0.465 0.830 1.287 1.877 -3.723 0.474
C 0.326 -0.152 0.214 1.077 10.958 -3.270
C 1.106 0.743 -0.879 -4.765 -6.439 7.347
C 1.819 1.253 -1.622 4.460 6.444 -6.612
C 2.561 2.224 -2.623 10.915 -21.045 9.340
H 0.343 -3.289 3.125 3.610 -3.321 2.122
H -3.253 -2.414 0.936 2.609 1.591 -0.388
H -3.221 -0.633 -0.184 2.402 1.157 -0.798
H -1.484 1.275 -0.518 1.434 -2.017 0.315
H -0.462 0.192 2.150 -0.694 0.533 0.729
H -0.240 1.859 1.305 0.751 0.690 0.217
H 0.241 -1.111 0.074 0.683 -5.168 0.249
H 3.549 2.402 -2.089 -1.336 0.530 -0.596
H 3.091 1.263 -3.393 -1.878 3.289 1.437
H 2.235 2.892 -2.999 -8.037 14.561 -8.377

C[S@](=O)C[C@H](N)Oc1ccccc1

Energy above the relaxed shape: 5.853 eV

26
positions, forces
C 3.200 0.001 -2.444 -9.241 9.304 1.923
S 2.781 -0.403 -0.802 1.833 2.391 3.212
O 2.143 -1.692 -0.655 -1.334 -1.543 -0.614
C 1.548 0.934 -0.278 -4.306 -12.144 -1.952
C 0.220 0.739 -1.022 -2.820 -4.946 -1.303
N 0.039 1.441 -2.200 6.805 1.681 3.876
O -0.956 0.993 -0.203 0.636 0.957 0.349
C -1.286 0.156 0.816 1.635 -2.998 -1.095
C -0.671 -1.205 0.965 -5.448 5.292 2.697
C -1.275 -1.866 2.005 5.629 -3.850 -3.031
C -2.282 -1.432 2.667 -7.661 -1.520 8.333
C -2.994 -0.277 2.660 4.587 2.898 -5.803
C -2.347 0.540 1.571 -2.696 -0.515 2.735
H 3.402 1.168 -2.382 0.641 -2.648 -0.385
H 2.180 0.024 -2.982 1.582 -0.352 0.188
H 3.745 -0.681 -2.731 6.194 -6.079 -3.290
H 1.332 0.767 0.701 -0.045 -0.690 2.892
H 1.770 1.773 -0.439 4.187 12.033 -2.226
H -0.042 -0.357 -1.466 1.493 1.576 1.777
H -0.601 1.224 -2.784 -5.454 -2.077 -4.316
H 0.091 2.371 -1.984 -0.134 2.939 -0.178
H 0.143 -1.470 0.494 3.938 -1.595 -2.437
H -0.832 -2.851 2.284 -0.559 0.803 -0.237
H -2.757 -2.091 3.526 1.499 0.490 -1.659
H -3.723 0.235 3.212 -0.988 -0.408 0.955
H -2.837 1.456 1.367 0.029 1.001 -0.413

C=CC[C@H](O)/C=C/CCl

Energy above the relaxed shape: 10.555 eV

20
positions, forces
C -2.657 -1.336 1.985 -9.305 0.275 -7.937
C -1.505 -1.149 1.770 13.077 -1.878 6.987
C -0.449 -1.304 0.870 -18.187 18.526 -6.979
C 0.190 0.215 0.894 -3.713 0.147 -12.441
O -0.814 1.540 0.558 -0.530 -5.752 3.097
C 1.276 0.266 -0.486 -4.458 -0.994 7.203
C 1.209 1.049 -1.449 -4.186 6.371 -3.522
C 2.067 1.154 -2.607 1.652 1.710 -1.310
Cl 3.414 0.021 -2.657 0.633 -0.895 0.205
H -3.337 -1.151 2.626 -3.633 0.725 5.397
H -3.182 -1.062 0.934 0.155 -1.532 1.423
H -0.865 -1.236 2.952 -1.292 0.579 -2.559
H 0.215 -1.761 0.875 18.186 -13.898 1.396
H -0.817 -1.199 -0.276 0.386 -0.987 2.250
H 0.691 0.363 1.651 4.643 2.044 7.807
H -1.613 1.050 1.051 1.951 2.173 -1.591
H 2.000 -0.387 -0.290 3.031 -2.712 0.189
H 0.225 2.011 -1.512 3.000 -3.228 0.360
H 1.526 0.936 -3.544 0.168 0.723 0.434
H 2.646 2.160 -2.595 -1.577 -1.398 -0.410